Electron affinities of radicals (calculated, gas phase, 298.15 K, machine-learned potential, ±0.5 kcal/mol):

radical,anion,electron affinity (kcal/mol)
CC#CC(Br)CC[NH],CC#CC(Br)CC[NH-],25.3